# Effects of one substituent (calculated, isolated molecules, 298.15 K, ±0.5 kcal/mol)

## Bond dissociation enthalpy

substituent	molecule	product	bond dissociation enthalpy (kcal/mol)
phenyl	OCc1ccc(-c2ccccc2)[nH]1	OCc1c[c]c(-c2ccccc2)[nH]1 + [H]	119.1
ethyl	CCc1ccc(CO)[nH]1	CCc1[c]cc(CO)[nH]1 + [H]	119.3
methyl	Cc1ccc(CO)[nH]1	Cc1[c]cc(CO)[nH]1 + [H]	119.3
hydroxymethyl	OCc1ccc(CO)[nH]1	OCc1[c]cc(CO)[nH]1 + [H]	119.4
H	OCc1ccc[nH]1	OCc1c[c]c[nH]1 + [H]	119.4
amino	Nc1ccc(CO)[nH]1	Nc1[c]cc(CO)[nH]1 + [H]	119.6
mercapto	OCc1ccc(S)[nH]1	OCc1c[c]c(S)[nH]1 + [H]	120.0
acetamido	CC(=O)Nc1ccc(CO)[nH]1	CC(=O)Nc1[c]cc(CO)[nH]1 + [H]	120.0
ethynyl	C#Cc1ccc(CO)[nH]1	C#Cc1[c]cc(CO)[nH]1 + [H]	120.1
methoxy	COc1ccc(CO)[nH]1	COc1[c]cc(CO)[nH]1 + [H]	120.1
acetoxy	CC(=O)Oc1ccc(CO)[nH]1	CC(=O)Oc1[c]cc(CO)[nH]1 + [H]	120.9
fluoro	OCc1ccc(F)[nH]1	OCc1c[c]c(F)[nH]1 + [H]	121.3

## Deprotonation enthalpy

substituent	molecule	product	deprotonation enthalpy (kcal/mol)
nitro	CC(=O)NCC(=O)C[N+](=O)[O-]	CC(=O)NCC(=O)[CH-][N+](=O)[O-]	322.9
cyano	CC(=O)NCC(=O)CC#N	CC(=O)NCC(=O)[CH-]C#N	326.7
methylsulfonyl	CC(=O)NCC(=O)CS(C)(=O)=O	CC(=O)NCC(=O)[CH-]S(C)(=O)=O	331.9
trifluoromethyl	CC(=O)NCC(=O)CC(F)(F)F	CC(=O)NCC(=O)[CH-]C(F)(F)F	337.2
ethynyl	C#CCC(=O)CNC(C)=O	C#C[CH-]C(=O)CNC(C)=O	337.7
dimethoxyphosphoryl	COP(=O)(CC(=O)CNC(C)=O)OC	COP(=O)([CH-]C(=O)CNC(C)=O)OC	338.3
acetamido	CC(=O)NCC(=O)CNC(C)=O	CC(=O)N[CH-]C(=O)CNC(C)=O	342.0
bromo	CC(=O)NCC(=O)CBr	CC(=O)NCC(=O)[CH-]Br	344.0
mercapto	CC(=O)NCC(=O)CS	CC(=O)NCC(=O)[CH-]S	344.6
benzyl	CC(=O)NCC(=O)CCc1ccccc1	CC(=O)NCC(=O)[CH-]Cc1ccccc1	349.7
amino	CC(=O)NCC(=O)CN	CC(=O)NCC(=O)[CH-]N	352.8
methyl	CCC(=O)CNC(C)=O	C[CH-]C(=O)CNC(C)=O	355.7